# Calculated conformers (gas phase, atoms numbered as in the SMILES, hydrogens last, from a machine-learned potential, ±0.004 eV)

## C=C[C@H](CCO)C[C@@H](C=C)OC(F)(F)F

| conformer | shape | energy above the lowest (eV) |
| --- | --- | --- |
| 1 | C1-C2-C3-C4 -123°; C2-C3-C4-C5 53°; C3-C4-C5-O6 57°; C4-C5-O6-H24 -76°; C2-C3-C7-C8 -68° | 0.000 |
| 2 | C1-C2-C3-C4 -122°; C2-C3-C4-C5 58°; C3-C4-C5-O6 174°; C4-C5-O6-H24 175°; C2-C3-C7-C8 -177° | 0.084 |
| 3 | C1-C2-C3-C4 -116°; C2-C3-C4-C5 175°; C3-C4-C5-O6 82°; C4-C5-O6-H24 178°; C2-C3-C7-C8 -69° | 0.102 |
| 4 | C1-C2-C3-C4 6°; C2-C3-C4-C5 79°; C3-C4-C5-O6 68°; C4-C5-O6-H24 -174°; C2-C3-C7-C8 -158° | 0.105 |
| 5 | C1-C2-C3-C4 26°; C2-C3-C4-C5 65°; C3-C4-C5-O6 -179°; C4-C5-O6-H24 -63°; C2-C3-C7-C8 -61° | 0.115 |

## C=CCOC(=O)N(C[C@H](NC)[P@@](C)c1ccccn1)C(F)F

| conformer | shape | energy above the lowest (eV) |
| --- | --- | --- |
| 1 | C1-C2-C3-O4 118°; C2-C3-O4-C5 83°; C3-O4-C5-O6 -7°; O4-C5-N7-C8 -5°; C5-N7-C8-C9 -91°; hydrogen bond N10-H···N19 2.17 Å | 0.000 |
| 2 | C1-C2-C3-O4 -117°; C2-C3-O4-C5 -81°; C3-O4-C5-O6 1°; O4-C5-N7-C8 179°; C5-N7-C8-C9 -85° | 0.060 |
| 3 | C1-C2-C3-O4 123°; C2-C3-O4-C5 172°; C3-O4-C5-O6 2°; O4-C5-N7-C8 178°; C5-N7-C8-C9 -94° | 0.109 |
| 4 | C1-C2-C3-O4 125°; C2-C3-O4-C5 176°; C3-O4-C5-O6 0°; O4-C5-N7-C8 -177°; C5-N7-C8-C9 -72°; hydrogen bond N10-H···N19 2.20 Å | 0.125 |
| 5 | C1-C2-C3-O4 0°; C2-C3-O4-C5 -89°; C3-O4-C5-O6 -3°; O4-C5-N7-C8 178°; C5-N7-C8-C9 -95° | 0.149 |

## CC(=O)c1ccc2c(c1)CC[C@H](C(=O)Nc1ccccc1C=O)S2

| conformer | shape | energy above the lowest (eV) |
| --- | --- | --- |
| 1 | C1-C2-C4-C5 1°; C11-C12-C13-O14 59°; C12-C13-N15-C16 177°; C13-N15-C16-C17 4°; C20-C21-C22-O23 179°; hydrogen bond N15-H···O23 1.89 Å | 0.000 |
| 2 | C1-C2-C4-C5 -1°; C11-C12-C13-O14 80°; C12-C13-N15-C16 173°; C13-N15-C16-C17 -1°; C20-C21-C22-O23 180°; hydrogen bond N15-H···O23 1.89 Å | 0.063 |
| 3 | C1-C2-C4-C5 1°; C11-C12-C13-O14 -10°; C12-C13-N15-C16 178°; C13-N15-C16-C17 -2°; C20-C21-C22-O23 180°; hydrogen bond N15-H···O23 1.85 Å | 0.101 |
| 4 | C1-C2-C4-C5 -178°; C11-C12-C13-O14 -55°; C12-C13-N15-C16 179°; C13-N15-C16-C17 -1°; C20-C21-C22-O23 -180°; hydrogen bond N15-H···O23 1.84 Å | 0.122 |

## Cc1nncc2ncc(C(=O)[C@H](O)C#N)nc12

| conformer | shape | energy above the lowest (eV) |
| --- | --- | --- |
| 1 | C8-C9-C10-O11 7°; C9-C10-C12-O13 -172°; C10-C12-O13-H24 -15°; hydrogen bond O13-H···O11 2.04 Å | 0.000 |
| 2 | C8-C9-C10-O11 -3°; C9-C10-C12-O13 55°; C10-C12-O13-H24 -64°; hydrogen bond O13-H···N16 2.08 Å | 0.058 |
| 3 | C8-C9-C10-O11 -3°; C9-C10-C12-O13 -54°; C10-C12-O13-H24 67°; hydrogen bond O13-H···N16 2.08 Å | 0.172 |